**Electron affinities of radicals, calculated (isolated molecules, 298.15 K, from a machine-learned potential, ±0.4 kcal/mol)**

radical: anion | electron affinity (kcal/mol)
O=C(Br)[CH]Cl: O=C(Br)[CH-]Cl | 67.7